**Calculated geometry (gas phase, Å, at the energy minimum)**

28
C8H17NO2
C -0.30 0.12 1.12
C 1.86 -2.38 -0.44
C 0.36 -0.52 -0.10
H 2.88 1.47 -0.75
H 1.84 1.70 0.67
H 2.46 -1.77 -1.12
N -0.11 -1.31 -2.41
H 1.22 -3.02 -1.04
H -1.92 3.06 2.04
H 0.42 -0.52 -2.74
C -1.02 1.41 0.84
H -0.46 2.13 0.25
H -2.02 1.42 2.81
C 2.23 0.97 -0.04
O 1.12 -1.57 0.46
H -3.03 0.49 0.72
C -2.51 1.43 0.65
H -1.18 -1.86 -0.70
H 2.79 0.21 0.50
C -0.69 -0.98 -1.11
H 2.52 -2.99 0.18
O 1.18 0.39 -0.80
H 0.48 0.27 1.87
H -2.93 2.12 -0.07
H -1.00 -0.61 1.54
H -0.85 -1.48 -3.08
C -1.91 1.99 1.91
H -1.44 -0.18 -1.17

Structure: COC(CN)(CC1CC1)OC

21
C6H9F3O3
H 2.31 0.66 0.17
O 1.78 -1.42 3.15
H 1.03 -2.64 1.64
C -0.11 -0.81 1.70
H 2.27 -0.82 2.57
F -0.62 1.46 -4.09
O -1.28 1.84 -2.00
C -0.19 0.86 -0.16
H -1.07 -1.21 1.37
H 0.75 -1.04 -0.25
F -2.31 2.73 -3.66
C -1.66 1.65 -3.27
H 0.05 -2.44 3.09
C 0.69 -1.91 2.39
F -2.46 0.59 -3.41
C -0.55 0.80 -1.43
H -0.32 -0.02 -2.09
H -0.45 1.72 0.45
O 1.87 0.25 0.92
H -0.30 -0.01 2.42
C 0.59 -0.24 0.48

Structure: OCC[C@H](O)/C=C/OC(F)(F)F